Relaxed molecules: calculated positions (Å); atoms in the order of the SMILES, hydrogens last

Positions:
C1 1.626 1.646 -0.212
C2 0.528 1.620 0.856
C3 -0.793 2.135 0.277
C4 0.947 2.542 2.004
C5 0.367 0.225 1.425
C6 0.008 -0.941 0.867
C7 -0.354 -1.216 -0.539
O8 -0.374 -0.439 -1.465
O9 -0.678 -2.516 -0.677
C10 -1.063 -2.906 -2.027
N11 -1.379 -4.285 -2.078
H12 1.359 1.028 -1.065
H13 1.771 2.671 -0.556
H14 2.571 1.292 0.201
H15 -1.120 1.526 -0.559
H16 -1.571 2.136 1.042
H17 -0.659 3.161 -0.070
H18 0.188 2.558 2.788
H19 1.079 3.561 1.640
H20 1.889 2.214 2.445
H21 0.585 0.154 2.488
H22 -0.035 -1.815 1.503
H23 -0.231 -2.678 -2.688
H24 -1.920 -2.304 -2.314
H25 -2.153 -4.511 -1.471
H26 -0.590 -4.858 -1.819

Bonds of each atom but hydrogen, with their lengths:
C1: C2 1.532, H12 1.087, H13 1.091, H14 1.090
C2: C1 1.532, C3 1.532, C4 1.531, C5 1.515
C3: C2 1.532, H15 1.085, H16 1.091, H17 1.091
C4: C2 1.531, H18 1.091, H19 1.090, H20 1.091
C5: C2 1.515, C6 1.342, H21 1.087
C6: C5 1.342, C7 1.478, H22 1.082
C7: C6 1.478, O8 1.209, O9 1.347
O8: C7 1.209
O9: C7 1.347, C10 1.457
C10: O9 1.457, N11 1.416, H23 1.087, H24 1.086
N11: C10 1.416, H25 1.009, H26 1.009

Double bonds: C5=C6, C7=O8

C5=C6 Z: C2 and C7 on the same side

SMILES: CC(C)(C)/C=C\C(=O)OCN

Positions:
F1 -0.347 1.440 3.554
C2 -0.019 0.122 3.185
C3 -1.165 -0.453 2.426
C4 -1.046 -0.950 1.196
C5 0.240 -0.973 0.424
C6 0.066 -0.293 -0.923
C7 -0.278 1.058 -0.982
C8 -0.436 1.690 -2.209
C9 -0.251 0.979 -3.391
C10 0.092 -0.366 -3.340
C11 0.249 -0.997 -2.109
C12 1.372 -0.347 1.184
C13 1.255 0.152 2.414
H14 0.118 -0.406 4.132
H15 -2.123 -0.449 2.929
H16 -1.915 -1.353 0.691
H17 0.500 -2.018 0.219
H18 -0.421 1.610 -0.061
H19 -0.703 2.737 -2.242
H20 -0.372 1.472 -4.346
H21 0.238 -0.924 -4.255
H22 0.516 -2.046 -2.072
H23 2.324 -0.294 0.670
H24 2.103 0.609 2.906

Bonds of each atom but hydrogen, with their lengths:
F1: C2 1.407
C2: F1 1.407, C3 1.490, C13 1.489, H14 1.093
C3: C2 1.490, C4 1.332, H15 1.082
C4: C3 1.332, C5 1.500, H16 1.083
C5: C4 1.500, C6 1.519, C12 1.500, H17 1.096
C6: C5 1.519, C7 1.395, C11 1.391
C7: C6 1.395, C8 1.389, H18 1.083
C8: C7 1.389, C9 1.392, H19 1.081
C9: C8 1.392, C10 1.389, H20 1.082
C10: C9 1.389, C11 1.392, H21 1.082
C11: C6 1.391, C10 1.392, H22 1.083
C12: C5 1.500, C13 1.333, H23 1.083
C13: C2 1.489, C12 1.333, H24 1.082

Double bonds: C3=C4, C12=C13
Aromatic bonds: C6:C7, C6:C11, C7:C8, C8:C9, C9:C10, C10:C11

C5 [C@@H]: H17, C6, C12 clockwise seen from C4

SMILES: F[C@H]1C=C[C@@H](c2ccccc2)C=C1

Positions:
C1 -2.145 -0.562 -0.822
C2 -0.821 0.156 -0.597
C3 0.335 -0.614 -1.177
C4 1.549 -0.660 -0.627
C5 1.912 0.064 0.634
C6 0.848 1.082 1.031
C7 -0.558 0.536 0.855
Br8 -0.802 -0.994 2.069
H9 -2.120 -1.563 -0.395
H10 -2.969 -0.016 -0.364
H11 -2.344 -0.648 -1.890
H12 -0.882 1.121 -1.118
H13 0.139 -1.163 -2.091
H14 2.318 -1.263 -1.095
H15 2.050 -0.663 1.438
H16 2.871 0.568 0.508
H17 0.925 1.958 0.381
H18 0.998 1.418 2.056
H19 -1.305 1.244 1.202

Bonds of each atom but hydrogen, with their lengths:
C1: C2 1.523, H9 1.089, H10 1.089, H11 1.090
C2: C1 1.523, C3 1.505, C7 1.524, H12 1.098
C3: C2 1.505, C4 1.334, H13 1.084
C4: C3 1.334, C5 1.499, H14 1.084
C5: C4 1.499, C6 1.525, H15 1.093, H16 1.091
C6: C5 1.525, C7 1.519, H17 1.094, H18 1.089
C7: C2 1.524, C6 1.519, Br8 1.968, H19 1.086
Br8: C7 1.968

Double bond: C3=C4

SMILES: C[C@@H]1C=CCC[C@@H]1Br

Positions:
C1 0.822 1.568 2.476
C2 0.821 1.354 0.994
O3 1.255 2.136 0.178
O4 0.276 0.175 0.665
C5 0.206 -0.076 -0.768
O6 1.483 -0.184 -1.297
C7 -0.519 -1.354 -0.948
C8 -1.694 -1.391 -1.571
O9 -2.442 -2.494 -1.811
H10 -0.195 1.505 2.855
H11 1.251 2.537 2.702
H12 1.402 0.780 2.952
H13 -0.336 0.765 -1.202
H14 1.871 0.697 -1.244
H15 -0.040 -2.249 -0.570
H16 -2.171 -0.502 -1.959
H17 -1.990 -3.263 -1.455

Bonds of each atom but hydrogen, with their lengths:
C1: C2 1.497, H10 1.087, H11 1.084, H12 1.088
C2: C1 1.497, O3 1.211, O4 1.340
O3: C2 1.211
O4: C2 1.340, C5 1.456
C5: O4 1.456, O6 1.386, C7 1.480, H13 1.091
O6: C5 1.386, H14 0.964
C7: C5 1.480, C8 1.330, H15 1.083
C8: C7 1.330, O9 1.354, H16 1.081
O9: C8 1.354, H17 0.960

Double bonds: C2=O3, C7=C8

C5 [C@@H]: H13, O6, C7 clockwise seen from O4
C7=C8 E: C5 and O9 on opposite sides

SMILES: CC(=O)O[C@@H](O)/C=C/O

Positions:
C1 -2.824 -0.225 -5.837
C2 -2.056 0.094 -4.639
C3 -1.432 0.352 -3.635
N4 -0.701 0.740 -2.575
C5 -0.695 -0.010 -1.527
C6 0.069 0.361 -0.363
C7 0.089 -0.414 0.738
C8 0.817 -0.155 1.978
C9 0.680 -1.054 3.040
C10 1.344 -0.858 4.245
C11 2.152 0.255 4.374
F12 2.800 0.457 5.530
C13 2.319 1.170 3.346
C14 1.648 0.959 2.152
H15 -2.298 0.096 -6.734
H16 -3.007 -1.296 -5.913
H17 -3.789 0.281 -5.815
H18 -1.263 -0.941 -1.489
H19 0.618 1.292 -0.428
H20 -0.493 -1.329 0.722
H21 0.042 -1.919 2.921
H22 1.241 -1.547 5.070
H23 2.963 2.023 3.491
H24 1.778 1.670 1.349

Bonds of each atom but hydrogen, with their lengths:
C1: C2 1.458, H15 1.088, H16 1.089, H17 1.090
C2: C1 1.458, C3 1.210
C3: C2 1.210, N4 1.345
N4: C3 1.345, C5 1.289
C5: N4 1.289, C6 1.441, H18 1.091
C6: C5 1.441, C7 1.347, H19 1.083
C7: C6 1.347, C8 1.461, H20 1.085
C8: C7 1.461, C9 1.398, C14 1.401
C9: C8 1.398, C10 1.390, H21 1.081
C10: C9 1.390, C11 1.381, H22 1.080
C11: C10 1.381, F12 1.341, C13 1.386
F12: C11 1.341
C13: C11 1.386, C14 1.386, H23 1.079
C14: C8 1.401, C13 1.386, H24 1.080

Double bonds: N4=C5, C6=C7
Triple bond: C2#C3
Aromatic bonds: C8:C9, C8:C14, C9:C10, C10:C11, C11:C13, C13:C14

N4=C5 E: C3 and C6 on opposite sides
C6=C7 E: C5 and C8 on opposite sides

SMILES: CC#C/N=C/C=C/c1ccc(F)cc1

Positions:
C1 0.321 1.461 1.324
C2 -0.887 0.633 0.898
C3 -1.136 -0.467 1.926
C4 -2.116 1.534 0.809
C5 -0.680 0.023 -0.497
N6 0.468 -0.861 -0.633
C7 0.342 -2.199 -0.474
O8 1.256 -2.995 -0.591
C9 1.768 -0.354 -1.035
C10 2.100 -0.661 -2.481
Cl11 0.983 0.183 -3.596
H12 0.134 1.922 2.293
H13 1.214 0.843 1.418
H14 0.525 2.259 0.607
H15 -0.277 -1.131 2.014
H16 -1.321 -0.029 2.907
H17 -2.007 -1.067 1.656
H18 -1.965 2.334 0.081
H19 -2.323 1.993 1.775
H20 -2.999 0.967 0.509
H21 -1.572 -0.548 -0.763
H22 -0.580 0.817 -1.237
H23 -0.685 -2.506 -0.227
H24 2.532 -0.827 -0.415
H25 1.791 0.719 -0.865
H26 2.013 -1.723 -2.681
H27 3.102 -0.318 -2.721

Bonds of each atom but hydrogen, with their lengths:
C1: C2 1.525, H12 1.089, H13 1.090, H14 1.092
C2: C1 1.525, C3 1.526, C4 1.526, C5 1.537
C3: C2 1.526, H15 1.089, H16 1.090, H17 1.092
C4: C2 1.526, H18 1.092, H19 1.089, H20 1.091
C5: C2 1.537, N6 1.455, H21 1.092, H22 1.090
N6: C5 1.455, C7 1.353, C9 1.452
C7: N6 1.353, O8 1.218, H23 1.100
O8: C7 1.218
C9: N6 1.452, C10 1.515, H24 1.092, H25 1.087
C10: C9 1.515, Cl11 1.790, H26 1.084, H27 1.086
Cl11: C10 1.790

Double bond: C7=O8

SMILES: CC(C)(C)CN(C=O)CCCl